Computed bond dissociation enthalpy by substituent (gas phase, 298.15 K, machine-learned potential, ±2 kJ/mol)

substituent: molecule; product; bond dissociation enthalpy (kJ/mol)
bromo: NC(=O)CS(=O)(=O)NCBr; NC(=O)[CH]S(=O)(=O)NCBr + [H]; 409
acetamido: CC(=O)NCNS(=O)(=O)CC(N)=O; CC(=O)NCNS(=O)(=O)[CH]C(N)=O + [H]; 410
mercapto: NC(=O)CS(=O)(=O)NCS; NC(=O)[CH]S(=O)(=O)NCS + [H]; 411
isopropyl: CC(C)CNS(=O)(=O)CC(N)=O; CC(C)CNS(=O)(=O)[CH]C(N)=O + [H]; 412
ethyl: CCCNS(=O)(=O)CC(N)=O; CCCNS(=O)(=O)[CH]C(N)=O + [H]; 412
tert-butyl: CC(C)(C)CNS(=O)(=O)CC(N)=O; CC(C)(C)CNS(=O)(=O)[CH]C(N)=O + [H]; 412
H: CNS(=O)(=O)CC(N)=O; CNS(=O)(=O)[CH]C(N)=O + [H]; 412
amino: NCNS(=O)(=O)CC(N)=O; NCNS(=O)(=O)[CH]C(N)=O + [H]; 413
carboxy: NC(=O)CS(=O)(=O)NCC(=O)O; NC(=O)[CH]S(=O)(=O)NCC(=O)O + [H]; 413
cyano: N#CCNS(=O)(=O)CC(N)=O; N#CCNS(=O)(=O)[CH]C(N)=O + [H]; 413
vinyl: C=CCNS(=O)(=O)CC(N)=O; C=CCNS(=O)(=O)[CH]C(N)=O + [H]; 414
benzyl: NC(=O)CS(=O)(=O)NCCc1ccccc1; NC(=O)[CH]S(=O)(=O)NCCc1ccccc1 + [H]; 415
aminomethyl: NCCNS(=O)(=O)CC(N)=O; NCCNS(=O)(=O)[CH]C(N)=O + [H]; 415
dimethylamino: CN(C)CNS(=O)(=O)CC(N)=O; CN(C)CNS(=O)(=O)[CH]C(N)=O + [H]; 415
formyl: NC(=O)CS(=O)(=O)NCC=O; NC(=O)[CH]S(=O)(=O)NCC=O + [H]; 416
fluoro: NC(=O)CS(=O)(=O)NCF; NC(=O)[CH]S(=O)(=O)NCF + [H]; 417
acetyl: CC(=O)CNS(=O)(=O)CC(N)=O; CC(=O)CNS(=O)(=O)[CH]C(N)=O + [H]; 417
methoxy: COCNS(=O)(=O)CC(N)=O; COCNS(=O)(=O)[CH]C(N)=O + [H]; 418
hydroxy: NC(=O)CS(=O)(=O)NCO; NC(=O)[CH]S(=O)(=O)NCO + [H]; 421
carbamoyl: NC(=O)CNS(=O)(=O)CC(N)=O; NC(=O)[CH]S(=O)(=O)NCC(N)=O + [H]; 423